Calculated reaction enthalpies from bond strengths (isolated molecules, 298.15 K, bond dissociation enthalpies in kJ/mol, machine-learned potential, ±3 kJ/mol)

CN(C)c1ccc2c(O)c[nH]c2c1 + chlorine, ClCl → CN(CCl)c1ccc2c(O)c[nH]c2c1 + hydrogen chloride, Cl: ΔH -142.9 kJ/mol
  broken: C-H in CN(C)c1ccc2c(O)c[nH]c2c1 374.9, Cl-Cl in chlorine, ClCl 242.0
  formed: C-Cl in CN(CCl)c1ccc2c(O)c[nH]c2c1 328.7, H-Cl in hydrogen chloride, Cl 431.1